**Calculated enthalpies of homolysis (gas phase, 298.15 K, ±0.6 kcal/mol)**

c1ccc(-c2ccc(C3CC3)[nH]2)cc1:

bond,radicals formed,enthalpy of homolysis (kcal/mol)
N-H,C1=C(c2ccccc2)[N]C(C2CC2)=C1 + [H],82.6
C-H,c1ccc(-c2ccc([C]3CC3)[nH]2)cc1 + [H],94.6
C-H,[CH]1CC1c1ccc(-c2ccccc2)[nH]1 + [H],109.3
C-H,[c]1ccccc1-c1ccc(C2CC2)[nH]1 + [H],111.4
C-H,[c]1cccc(-c2ccc(C3CC3)[nH]2)c1 + [H],112.5
C-H,[c]1ccc(-c2ccc(C3CC3)[nH]2)cc1 + [H],113.0
C-H,[c]1cc(C2CC2)[nH]c1-c1ccccc1 + [H],118.9
C-H,[c]1cc(-c2ccccc2)[nH]c1C1CC1 + [H],119.3
C-C,[c]1ccc(-c2ccccc2)[nH]1 + [CH]1CC1,120.2
C-C,[c]1ccccc1 + [c]1ccc(C2CC2)[nH]1,126.3

CC#CC1CCC(c2ccc(C#N)cc2)C1=O:

bond,radicals formed,enthalpy of homolysis (kcal/mol)
C-H,CC#C[C]1CCC(c2ccc(C#N)cc2)C1=O + [H],80.1
C-H,CC#CC1CC[C](c2ccc(C#N)cc2)C1=O + [H],80.1
C-H,[CH2]C#CC1CCC(c2ccc(C#N)cc2)C1=O + [H],90.9
C-C,CC#CC1CC[CH]C1=O + N#Cc1cc[c]cc1,94.8
C-H,CC#CC1C[CH]C(c2ccc(C#N)cc2)C1=O + [H],99.1
C-H,CC#CC1[CH]CC(c2ccc(C#N)cc2)C1=O + [H],100.7
C-H,CC#CC1CCC(c2[c]cc(C#N)cc2)C1=O + [H],112.9
C-H,CC#CC1CCC(c2c[c]c(C#N)cc2)C1=O + [H],114.4
C-C,[C]#CC + N#Cc1ccc(C2CC[CH]C2=O)cc1,114.5
C-C,[CH3] + [C]#CC1CCC(c2ccc(C#N)cc2)C1=O,126.0
C-C,CC#CC1CCC(c2cc[c]cc2)C1=O + [C]#N,134.3